Enthalpies of homolysis, computed (gas phase, 298.15 K, some bonds left out, machine-learned potential, ±0.6 kcal/mol)

O=CCNC(=O)CC=O

bond,radicals formed,enthalpy of homolysis (kcal/mol)
C-C,formyl radical ([CH]=O) + [CH2]NC(=O)CC=O,76.4
C-N,[CH2]C=O + [NH]C(=O)CC=O,90.9
C-N,[NH]CC=O + O=[C]CC=O,99.2
C-C,O=[C]NCC=O + [CH2]C=O,81.0
C-C,[CH2]C(=O)NCC=O + formyl radical ([CH]=O),79.2
C-H,O=[C]CNC(=O)CC=O + hydrogen atom ([H]),90.2
C-H,O=C[CH]NC(=O)CC=O + hydrogen atom ([H]),80.7
N-H,O=CC[N]C(=O)CC=O + hydrogen atom ([H]),110.2
C-H,O=C[CH]C(=O)NCC=O + hydrogen atom ([H]),90.1
C-H,O=[C]CC(=O)NCC=O + hydrogen atom ([H]),90.0

CC(=O)NCC(CN)C(=O)NCC(C)(C)C

bond,radicals formed,enthalpy of homolysis (kcal/mol)
C-C,methyl radical ([CH3]) + CC(C)(C)CNC(=O)C(CN)CN[C]=O,88.7
C-N,acetyl radical (C[C]=O) + CC(C)(C)CNC(=O)C(C[NH])CN,98.5
C-N,CC([NH])=O + [CH2]C(CN)C(=O)NCC(C)(C)C,100.2
C-C,[CH2]NC(C)=O + CC(C)(C)CNC(=O)[CH]CN,82.8
C-C,CC(=O)NC[CH]C(=O)NCC(C)(C)C + [CH2]N,81.3
C-N,[CH2]C(CNC(C)=O)C(=O)NCC(C)(C)C + amino radical ([NH2]),88.8
C-C,CC(=O)NC[CH]CN + CC(C)(C)CN[C]=O,92.2
C-N,CC(=O)NCC([C]=O)CN + CC(C)(C)C[NH],98.9
C-N,CC(=O)NCC(CN)C([NH])=O + [CH2]C(C)(C)C,97.5
C-C,[CH2]NC(=O)C(CN)CNC(C)=O + tert-butyl radical (C[C](C)C),81.1
C-C,C[C](C)CNC(=O)C(CN)CNC(C)=O + methyl radical ([CH3]),88.6
C-H,[CH2]C(=O)NCC(CN)C(=O)NCC(C)(C)C + hydrogen atom ([H]),98.3
N-H,CC(=O)[N]CC(CN)C(=O)NCC(C)(C)C + hydrogen atom ([H]),110.8
C-H,CC(=O)N[CH]C(CN)C(=O)NCC(C)(C)C + hydrogen atom ([H]),93.2
C-H,CC(=O)NC[C](CN)C(=O)NCC(C)(C)C + hydrogen atom ([H]),91.3
C-H,CC(=O)NCC([CH]N)C(=O)NCC(C)(C)C + hydrogen atom ([H]),91.5
N-H,CC(=O)NCC(C[NH])C(=O)NCC(C)(C)C + hydrogen atom ([H]),102.3
N-H,CC(=O)NCC(CN)C(=O)[N]CC(C)(C)C + hydrogen atom ([H]),108.3
C-H,CC(=O)NCC(CN)C(=O)N[CH]C(C)(C)C + hydrogen atom ([H]),93.3
C-H,[CH2]C(C)(C)CNC(=O)C(CN)CNC(C)=O + hydrogen atom ([H]),102.4

CC(C)(C)COc1cccc(S(C)(=O)=O)c1

bond,radicals formed,enthalpy of homolysis (kcal/mol)
C-C,methyl radical ([CH3]) + C[C](C)COc1cccc(S(C)(=O)=O)c1,88.6
C-C,tert-butyl radical (C[C](C)C) + [CH2]Oc1cccc(S(C)(=O)=O)c1,87.1
C-O,[CH2]C(C)(C)C + CS(=O)(=O)c1cccc([O])c1,71.8
C-O,CC(C)(C)C[O] + CS(=O)(=O)c1c[c]ccc1,102.8
C-S,CC(C)(C)COc1c[c]ccc1 + C[S](=O)=O,83.4
C-S,CC(C)(C)COc1cccc([S](=O)=O)c1 + methyl radical ([CH3]),71.7
C-H,[CH2]C(C)(C)COc1cccc(S(C)(=O)=O)c1 + hydrogen atom ([H]),102.8
C-H,CC(C)(C)[CH]Oc1cccc(S(C)(=O)=O)c1 + hydrogen atom ([H]),97.6
C-H,CC(C)(C)COc1[c]ccc(S(C)(=O)=O)c1 + hydrogen atom ([H]),113.5
C-H,CC(C)(C)COc1c[c]cc(S(C)(=O)=O)c1 + hydrogen atom ([H]),113.0
C-H,CC(C)(C)COc1cc[c]c(S(C)(=O)=O)c1 + hydrogen atom ([H]),115.4
C-H,[CH2]S(=O)(=O)c1cccc(OCC(C)(C)C)c1 + hydrogen atom ([H]),104.3
C-H,CC(C)(C)COc1[c]c(S(C)(=O)=O)ccc1 + hydrogen atom ([H]),114.5

CC(=O)c1c(B(O)OP(C)C)noc1S(C)(=O)=O

bond,radicals formed,enthalpy of homolysis (kcal/mol)
C-C,methyl radical ([CH3]) + CP(C)OB(O)c1noc(S(C)(=O)=O)c1[C]=O,90.2
C-C,acetyl radical (C[C]=O) + CP(C)OB(O)c1[c]c(S(C)(=O)=O)on1,109.1
C-B,CC(=O)c1[c]noc1S(C)(=O)=O + CP(C)O[B]O,126.9
B-O,CC(=O)c1c([B]O)noc1S(C)(=O)=O + CP(C)[O],108.1
O-P,CC(=O)c1c(B([O])O)noc1S(C)(=O)=O + C[P]C,96.0
C-P,C[P]OB(O)c1noc(S(C)(=O)=O)c1C(C)=O + methyl radical ([CH3]),74.7
C-S,CC(=O)c1[c]onc1B(O)OP(C)C + C[S](=O)=O,78.4
C-S,CC(=O)c1c(B(O)OP(C)C)noc1[S](=O)=O + methyl radical ([CH3]),75.8
C-H,[CH2]C(=O)c1c(B(O)OP(C)C)noc1S(C)(=O)=O + hydrogen atom ([H]),96.1
O-H,CC(=O)c1c(B([O])OP(C)C)noc1S(C)(=O)=O + hydrogen atom ([H]),116.8
C-H,[CH2]P(C)OB(O)c1noc(S(C)(=O)=O)c1C(C)=O + hydrogen atom ([H]),99.3
C-H,[CH2]S(=O)(=O)c1onc(B(O)OP(C)C)c1C(C)=O + hydrogen atom ([H]),105.5

CS(=O)(=O)C1CC(=O)OC1=O

bond,radicals formed,enthalpy of homolysis (kcal/mol)
C-S,methyl radical ([CH3]) + O=C1CC([S](=O)=O)C(=O)O1,75.6
C-S,C[S](=O)=O + O=C1[CH]CC(=O)O1,62.4
C-H,[CH2]S(=O)(=O)C1CC(=O)OC1=O + hydrogen atom ([H]),104.9
C-H,CS(=O)(=O)[C]1CC(=O)OC1=O + hydrogen atom ([H]),96.5
C-H,CS(=O)(=O)C1[CH]C(=O)OC1=O + hydrogen atom ([H]),95.8

CSc1cc(CO)no1

bond,radicals formed,enthalpy of homolysis (kcal/mol)
C-S,methyl radical ([CH3]) + OCc1cc([S])on1,66.3
C-S,C[S] + OCc1c[c]on1,92.4
C-C,CSc1c[c]no1 + [CH2]O,104.4
C-O,[CH2]c1cc(SC)on1 + hydroxyl radical ([OH]),84.3
C-H,[CH2]Sc1cc(CO)no1 + hydrogen atom ([H]),95.6
C-H,CSc1[c]c(CO)no1 + hydrogen atom ([H]),121.8
C-H,CSc1cc([CH]O)no1 + hydrogen atom ([H]),83.3
O-H,CSc1cc(C[O])no1 + hydrogen atom ([H]),106.1